# Deprotonation enthalpies, computed (gas phase, 298.15 K, from a machine-learned potential, ±0.5 kcal/mol)

## CN=CCS(C)(=O)=O

ion formed,atom,deprotonation enthalpy (kcal/mol)
CN=C[CH-]S(C)(=O)=O,C,345.7
[CH2-]S(=O)(=O)CC=NC,C,363.7

## CC(C)(S)CC(N)=O

ion formed,atom,deprotonation enthalpy (kcal/mol)
CC(C)([S-])CC(N)=O,S,337.7
CC(C)(S)CC([NH-])=O,N,355.2
CC(C)(S)[CH-]C(N)=O,C,364.2